Calculated conformers (isolated molecules, atoms numbered as in the SMILES, hydrogens last, ±0.1 kcal/mol)

**NC(=O)/C=C\[C@@H]1C[C@@H]1[SiH3]**

{"conformer": "1", "shape": "H10-N1-C2-O3 -174°; N1-C2-C4-C5 -179°; C4-C5-C6-C7 -151°", "relative_energy_kcal_per_mol": 0.00}
{"conformer": "2", "shape": "H10-N1-C2-O3 162°; N1-C2-C4-C5 -30°; C4-C5-C6-C7 -175°", "relative_energy_kcal_per_mol": 1.83}
{"conformer": "3", "shape": "H10-N1-C2-O3 161°; N1-C2-C4-C5 -28°; C4-C5-C6-C7 -178°", "relative_energy_kcal_per_mol": 1.85}

**CN(C)C[C@@H](O)CCC(=O)O**

{"conformer": "1", "shape": "C1-N2-C4-C5 75°; N2-C4-C5-O6 50°; C4-C5-O6-H21 -32°; C4-C5-C7-C8 -179°; C5-C7-C8-C9 -179°; hydrogen bond O6-H···N2 2.13 Å", "relative_energy_kcal_per_mol": 0.00}
{"conformer": "2", "shape": "C1-N2-C4-C5 76°; N2-C4-C5-O6 50°; C4-C5-O6-H21 -33°; C4-C5-C7-C8 -179°; C5-C7-C8-C9 -178°; hydrogen bond O6-H···N2 2.14 Å", "relative_energy_kcal_per_mol": 0.97}
{"conformer": "3", "shape": "C1-N2-C4-C5 76°; N2-C4-C5-O6 50°; C4-C5-O6-H21 -34°; C4-C5-C7-C8 178°; C5-C7-C8-C9 -65°; hydrogen bond O6-H···N2 2.14 Å", "relative_energy_kcal_per_mol": 1.15}
{"conformer": "4", "shape": "C1-N2-C4-C5 75°; N2-C4-C5-O6 51°; C4-C5-O6-H21 -34°; C4-C5-C7-C8 -65°; C5-C7-C8-C9 -173°; hydrogen bond O6-H···N2 2.16 Å", "relative_energy_kcal_per_mol": 1.17}
{"conformer": "5", "shape": "C1-N2-C4-C5 76°; N2-C4-C5-O6 51°; C4-C5-O6-H21 -31°; C4-C5-C7-C8 -51°; C5-C7-C8-C9 -54°; hydrogen bond O6-H···N2 2.13 Å", "relative_energy_kcal_per_mol": 1.77}

**C=C[C@@H](C#N)OC(=O)Cc1ccc(F)cc1**

{"conformer": "1", "shape": "C1-C2-C3-C4 0°; C2-C3-O6-C7 82°; C3-O6-C7-O8 3°; O6-C7-C9-C10 84°; C7-C9-C10-C11 84°", "relative_energy_kcal_per_mol": 0.00}
{"conformer": "2", "shape": "C1-C2-C3-C4 1°; C2-C3-O6-C7 84°; C3-O6-C7-O8 3°; O6-C7-C9-C10 88°; C7-C9-C10-C11 82°", "relative_energy_kcal_per_mol": 0.02}
{"conformer": "3", "shape": "C1-C2-C3-C4 1°; C2-C3-O6-C7 154°; C3-O6-C7-O8 1°; O6-C7-C9-C10 79°; C7-C9-C10-C11 -96°", "relative_energy_kcal_per_mol": 0.19}
{"conformer": "4", "shape": "C1-C2-C3-C4 1°; C2-C3-O6-C7 153°; C3-O6-C7-O8 2°; O6-C7-C9-C10 77°; C7-C9-C10-C11 87°", "relative_energy_kcal_per_mol": 0.20}
{"conformer": "5", "shape": "C1-C2-C3-C4 2°; C2-C3-O6-C7 152°; C3-O6-C7-O8 2°; O6-C7-C9-C10 76°; C7-C9-C10-C11 80°", "relative_energy_kcal_per_mol": 0.20}

**CC(C)/C=C\OCC(=O)O**

{"conformer": "1", "shape": "C1-C2-C4-C5 -122°; C4-C5-O6-C7 -147°; C5-O6-C7-C8 77°; O6-C7-C8-O9 2°; C7-C8-O10-H22 -179°", "relative_energy_kcal_per_mol": 0.00}
{"conformer": "2", "shape": "C1-C2-C4-C5 110°; C4-C5-O6-C7 174°; C5-O6-C7-C8 74°; O6-C7-C8-O9 -5°; C7-C8-O10-H22 180°", "relative_energy_kcal_per_mol": 0.11}
{"conformer": "3", "shape": "C1-C2-C4-C5 109°; C4-C5-O6-C7 160°; C5-O6-C7-C8 171°; O6-C7-C8-O9 177°; C7-C8-O10-H22 1°", "relative_energy_kcal_per_mol": 0.47}
{"conformer": "4", "shape": "C1-C2-C4-C5 118°; C4-C5-O6-C7 157°; C5-O6-C7-C8 -87°; O6-C7-C8-O9 172°; C7-C8-O10-H22 1°", "relative_energy_kcal_per_mol": 0.58}
{"conformer": "5", "shape": "C1-C2-C4-C5 116°; C4-C5-O6-C7 -149°; C5-O6-C7-C8 76°; O6-C7-C8-O9 -167°; C7-C8-O10-H22 178°", "relative_energy_kcal_per_mol": 0.63}